## Calculated conformers (gas phase, atoms numbered as in the SMILES, hydrogens last, machine-learned potential, ±0.1 kcal/mol)

### O=C1C[C@H](Br)CCN1O

conformer: shape, energy above the lowest (kcal/mol)
1: C7-N8-O9-H17 -158°; hydrogen bond O9-H···O1 1.91 Å, 0.00
2: C7-N8-O9-H17 160°; hydrogen bond O9-H···O1 1.91 Å, 0.30
3: C7-N8-O9-H17 151°; hydrogen bond O9-H···O1 1.96 Å, 5.58

### FC(F)(F)N1CC[C@H](c2ccccc2)C1

1: F1-C2-N5-C6 58°; C7-C8-C9-C10 -67°, 0.00
2: F1-C2-N5-C6 -58°; C7-C8-C9-C10 -53°, 0.23
3: F1-C2-N5-C6 173°; C7-C8-C9-C10 10°, 0.53
4: F1-C2-N5-C6 180°; C7-C8-C9-C10 -54°, 1.14

### CC(C)(C)[C@H]1CC[C@H]1[SiH3]

1: C1-C2-C5-C6 -172°, 0.00
2: C1-C2-C5-C6 -49°, 1.60

### C1=C[C@H](c2ccccc2)[C@H](C2CCC2)CC1

1: C2-C3-C4-C5 -42°; C3-C10-C11-C12 171°, 0.00
2: C2-C3-C4-C5 155°; C3-C10-C11-C12 82°, 0.66
3: C2-C3-C4-C5 -45°; C3-C10-C11-C12 -86°, 1.17
4: C2-C3-C4-C5 -51°; C3-C10-C11-C12 44°, 3.67
5: C2-C3-C4-C5 154°; C3-C10-C11-C12 -173°, 4.37

### N#CC[C@H]1CC(=O)N1

1: C2-C3-C4-C5 -166°, 0.00
2: C2-C3-C4-C5 74°, 0.44
3: C2-C3-C4-C5 -47°, 0.97

### CC(C)[C@H]1C[C@H](S(C)(=O)=O)Cc2nccnc21

1: C1-C2-C4-C5 68°; C5-C6-S7-C8 178°, 0.00
2: C1-C2-C4-C5 169°; C5-C6-S7-C8 178°, 0.11
3: C1-C2-C4-C5 68°; C5-C6-S7-C8 67°, 0.62
4: C1-C2-C4-C5 47°; C5-C6-S7-C8 -57°, 0.80
5: C1-C2-C4-C5 47°; C5-C6-S7-C8 68°, 0.86